**Acidities, computed (gas phase, 298.15 K, ±2 kJ/mol)**

O=[N+]([O-])CCCCCBr

ion formed: atom, deprotonation enthalpy (kJ/mol)
- O=[N+]([O-])[CH-]CCCCBr: C, 1456

OCCCCCCC(F)(F)F

- [O-]CCCCCCC(F)(F)F: O, 1551